Acidities, computed (gas phase, 298.15 K, ±1.9 kJ/mol)

**CC(C)(C)CC=CN**

ion formed,atom,deprotonation enthalpy (kJ/mol)
CC(C)(C)CC=C[NH-],N,1555.6

**CC(C)(C)CC=CO**

ion formed,atom,deprotonation enthalpy (kJ/mol)
CC(C)(C)CC=C[O-],O,1478.6

**CC(C)(C)CC=CS(C)(=O)=O**

ion formed,atom,deprotonation enthalpy (kJ/mol)
[CH2-]S(=O)(=O)C=CCC(C)(C)C,C,1527.2